## Calculated geometry and vibrations (isolated molecules, Å, at the energy minimum)

### C[C@H](c1snnc1[N+](=O)[O-])[C@H]1N[C@H]2OCCCC[C@@H]2O1, C11H16N4O4S

36
C11H16N4O4S
O 1.2981 0.6035 0.0698
C 0.1109 -1.3105 0.5836
C 0.2292 2.1158 1.6455
H 0.9182 -2.0275 0.7875
N -2.9075 2.3406 -0.7288
C -0.2638 2.2452 3.0805
C 0.1756 -3.3422 -1.3767
H -0.6821 -1.7605 -2.5823
C -0.9211 -3.2520 -0.3142
N -1.8812 2.7117 -1.4136
C 0.3076 -2.1410 -2.3172
H 1.1438 -3.5237 -0.9049
H -1.8904 -3.4459 -0.7697
H 1.3451 -0.2465 -2.4870
H 0.0687 -0.7761 2.5681
H 2.1301 -1.4054 -1.4173
C 0.4728 -0.3757 -0.5571
H -1.0391 1.5083 3.2919
O -1.0856 -1.9896 0.3295
O 0.6575 2.6603 -2.4742
C -0.7470 2.7179 -0.6773
H -0.7444 -4.0227 0.4434
N -0.0669 -0.3578 1.6599
H 1.7564 0.6775 2.0566
S -2.4832 1.9433 0.8474
H -0.0464 -4.2411 -1.9556
N 0.4915 3.0839 -1.3450
H 0.7727 -2.4738 -3.2447
H 1.0071 2.8533 1.4499
H -0.6701 3.2376 3.2651
O 1.2746 3.7840 -0.7173
C 0.8698 0.7348 1.4158
C 1.1605 -1.0125 -1.7336
H -0.4706 0.0743 -0.8891
H 0.5597 2.0828 3.7759
C -0.8504 2.3298 0.6354

Frequencies (harmonic, cm-1): 24, 35, 49, 75, 93, 107, 137, 143, 152, 184, 221, 231, 254, 262, 290, 312, 332, 352, 381, 390, 421, 467, 509, 532, 540, 556, 580, 621, 633, 650, 687, 732, 776, 794, 800, 827, 851, 865, 904, 908, 931, 961, 964, 999, 1016, 1037, 1042, 1057, 1089, 1111, 1114, 1132, 1141, 1169, 1176, 1196, 1216, 1228, 1243, 1284, 1287, 1296, 1308, 1309, 1318, 1340, 1353, 1369, 1376, 1380, 1396, 1403, 1409, 1413, 1420, 1430, 1439, 1452, 1492, 1497, 1504, 1506, 1514, 1517, 1543, 1605, 2968, 3004, 3007, 3009, 3035, 3036, 3038, 3040, 3072, 3091, 3091, 3098, 3104, 3115, 3129, 3569
Zero-point energy: 7.815 eV
Entropy at 298.15 K (vibrations below 60 cm^-1 counted as 60): 566.4 J/(mol K)
Rotational constants (GHz): 0.466, 0.269, 0.243

### C=C[C@H]1[C@H]2CC[C@H]2C[C@H]1C(=O)Nc1ccccc1F, C16H18FNO

37
C16H18FNO
H 2.5144 0.8540 3.5754
H -0.0474 -3.5029 -3.8547
H 0.0697 2.4972 1.9738
C 1.1203 1.3017 0.5648
H -3.3057 2.0333 0.6350
H 2.3720 -1.5701 1.8576
H -1.7297 0.2257 0.9875
H 0.9304 -2.0854 -2.0835
O 1.6887 -0.8187 -0.4524
C 1.9681 0.4569 2.7223
C 0.9541 0.1509 -0.4220
F -2.2352 1.0259 -2.6767
C 1.8609 -1.0868 2.6857
H -3.1184 -0.5674 -4.5000
C 2.3852 1.1540 1.4209
C -0.5114 -2.5569 -3.6161
C -2.2370 -0.9280 -3.9915
H -0.0418 -1.2628 1.5641
C -1.4192 1.2504 1.1633
C 0.0501 -1.7685 -2.6152
C -0.0129 1.4628 1.6260
H -0.2567 -1.5180 3.2955
H -2.0263 3.2692 1.1369
H 2.7600 2.1522 1.6510
H 2.1705 -1.5462 3.6225
H -2.0706 -2.7690 -5.0796
C -1.6454 -2.1489 -4.3047
C -1.6729 -0.1609 -2.9983
H -0.0131 0.8784 3.7228
H -0.6549 1.1509 -1.1586
C 0.3233 -0.9787 2.5501
H 1.1579 2.2102 -0.0415
C -2.2974 2.2349 0.9664
C 0.4154 0.5535 2.7764
H 3.1657 0.6116 0.8905
C -0.5342 -0.5439 -2.2883
N -0.0765 0.3392 -1.3054

Frequencies (harmonic, cm-1): 18, 34, 46, 75, 98, 126, 137, 154, 195, 229, 243, 271, 305, 309, 344, 355, 378, 455, 458, 480, 535, 557, 568, 592, 629, 644, 664, 678, 732, 744, 754, 766, 792, 823, 836, 859, 871, 877, 896, 910, 940, 943, 957, 968, 978, 998, 1004, 1032, 1037, 1050, 1054, 1095, 1115, 1120, 1134, 1172, 1180, 1191, 1205, 1212, 1224, 1230, 1244, 1262, 1274, 1280, 1285, 1296, 1312, 1319, 1332, 1340, 1348, 1351, 1353, 1396, 1466, 1475, 1483, 1490, 1502, 1521, 1576, 1644, 1668, 1685, 1748, 3021, 3042, 3056, 3067, 3072, 3083, 3095, 3116, 3119, 3139, 3140, 3150, 3194, 3208, 3219, 3235, 3258, 3600
Zero-point energy: 8.415 eV
Entropy at 298.15 K (vibrations below 60 cm^-1 counted as 60): 540.4 J/(mol K)
Rotational constants (GHz): 0.711, 0.249, 0.209

### C=C[C@H]1[C@H]2CC[C@H]2C[C@@H]1C(=O)Nc1ccccc1F, C16H18FNO

37
C16H18FNO
C 2.1864 2.3902 -0.2793
H 3.1205 0.6136 -2.5062
H 1.2789 -0.1737 -0.7461
H 2.3522 3.3711 0.1606
H 0.1999 2.3581 0.5297
H -5.3591 -1.9178 0.7361
H -0.2552 2.1316 -1.9965
H 0.8795 0.6997 3.7397
H -0.2486 1.8406 2.8199
H 1.8181 3.3001 -2.3293
C 1.3387 1.0158 1.7069
H 4.3934 2.0798 -0.1972
H -3.5044 -0.4243 0.0703
H 2.1992 0.3547 1.7385
H 3.4820 0.5790 -0.0678
H -2.5734 -5.1546 1.2143
H 0.6452 0.8917 -2.8772
F -0.5279 -3.7363 0.5365
C -4.1105 -3.6350 1.0203
C 0.6197 1.1947 2.8151
N -0.8866 -1.1940 -0.1104
C 1.8946 2.3456 -1.8139
C -1.7990 -3.2766 0.5934
C -3.3181 -1.4550 0.3181
C -2.8102 -4.1301 0.9693
H -4.9216 -4.2859 1.3111
C 3.2274 1.5924 -2.0379
C 1.0258 1.6539 0.3942
O -1.7929 0.8788 -0.3997
H 3.9644 2.1619 -2.5995
H -0.0165 -1.6965 -0.0956
C -0.8238 0.1427 -0.3973
C -4.3522 -2.3070 0.6960
C 0.6332 1.4995 -1.9715
C -2.0107 -1.9388 0.2608
C 3.4840 1.5735 -0.5120
C 0.5679 0.6567 -0.6934

Frequencies (harmonic, cm-1): 12, 29, 53, 61, 70, 80, 125, 149, 187, 209, 212, 256, 299, 303, 314, 364, 383, 456, 460, 483, 525, 565, 567, 575, 596, 600, 665, 725, 734, 738, 767, 772, 787, 829, 845, 864, 866, 878, 899, 906, 943, 959, 968, 975, 984, 999, 1008, 1020, 1033, 1052, 1062, 1096, 1107, 1118, 1122, 1153, 1172, 1191, 1200, 1210, 1216, 1232, 1259, 1265, 1275, 1281, 1284, 1309, 1313, 1316, 1332, 1340, 1342, 1344, 1354, 1414, 1468, 1480, 1490, 1495, 1503, 1518, 1573, 1644, 1669, 1690, 1751, 3025, 3043, 3050, 3053, 3067, 3090, 3101, 3105, 3110, 3128, 3138, 3147, 3195, 3208, 3220, 3237, 3256, 3641
Zero-point energy: 8.403 eV
Entropy at 298.15 K (vibrations below 60 cm^-1 counted as 60): 554.0 J/(mol K)
Rotational constants (GHz): 0.813, 0.188, 0.186

### C=C[C@H]1[C@H]2CC[C@@H]2C[C@H]1C(=O)Nc1ccccc1F, C16H18FNO

37
C16H18FNO
H 1.8278 -2.3570 -5.0793
H 0.3529 2.6440 -1.8431
C -0.0746 2.7985 3.1676
C 0.9707 -2.2086 -4.4396
C -0.8019 0.8306 2.8523
H -1.9599 2.1534 4.2946
C -0.3353 -2.2866 -4.9161
F 2.4271 -1.8415 -2.6243
C -1.3965 -2.0836 -4.0442
H -0.4189 1.5081 4.9170
C 0.8701 2.1276 -1.0476
H -0.8459 1.8527 0.1102
H -2.0055 -1.6444 -2.0220
C 0.4079 -0.5467 1.3568
C -1.1827 -1.8033 -2.6973
C -0.9574 1.8311 4.0262
C 0.5088 1.5078 2.5407
C 0.8926 0.9775 1.1651
H 1.2404 1.1227 3.2603
H 1.2975 -1.1678 1.4719
H -1.5278 1.1307 2.0906
C 1.1658 -1.9277 -3.1073
H 1.4615 -1.4034 -0.7073
H -0.5143 -2.5048 -5.9583
C 0.2242 1.6942 0.0347
H -2.4117 -2.1432 -4.4088
H 1.9356 1.9729 -1.1646
C -0.4847 -0.6345 2.6426
O -1.5571 -0.9379 0.0284
C 0.1210 -1.7181 -2.2077
H -0.6874 3.3586 2.4627
H 0.1016 -1.0354 3.4701
H 0.6062 3.4702 3.6840
N 0.4722 -1.4419 -0.8831
H 1.9688 0.9830 0.9858
C -0.3463 -1.0019 0.1239
H -1.3447 -1.2753 2.4651

Frequencies (harmonic, cm-1): 15, 30, 31, 68, 84, 114, 145, 176, 201, 219, 238, 272, 305, 317, 331, 369, 398, 421, 457, 464, 514, 539, 567, 575, 590, 622, 678, 698, 719, 731, 765, 780, 795, 828, 829, 849, 862, 876, 902, 906, 929, 938, 957, 967, 982, 998, 1009, 1022, 1052, 1055, 1067, 1079, 1119, 1123, 1145, 1162, 1172, 1176, 1196, 1210, 1214, 1224, 1242, 1250, 1270, 1283, 1284, 1301, 1314, 1316, 1327, 1340, 1346, 1380, 1402, 1411, 1468, 1488, 1489, 1492, 1506, 1518, 1572, 1644, 1669, 1688, 1753, 3002, 3034, 3051, 3059, 3065, 3071, 3071, 3129, 3130, 3138, 3140, 3159, 3194, 3208, 3219, 3233, 3256, 3633
Zero-point energy: 8.407 eV
Entropy at 298.15 K (vibrations below 60 cm^-1 counted as 60): 543.2 J/(mol K)
Rotational constants (GHz): 0.939, 0.194, 0.185

### C=C[C@H]1[C@H]2CC[C@@H]2C[C@@H]1C(=O)Nc1ccccc1F, C16H18FNO

37
C16H18FNO
H 1.6486 -0.5808 -0.4097
H 1.6505 2.4238 -0.7119
C 2.7957 -2.1875 3.5805
H -2.3945 0.4105 -2.6443
C -0.7324 1.0618 -0.7264
F 3.7804 -0.3412 0.0711
H 4.8711 -1.9962 4.1057
H -2.6071 1.1350 0.2592
C 2.1364 -1.3186 1.4307
N 1.2419 -1.0290 0.3954
H 5.4670 -0.8666 1.9501
C 4.1128 -1.8075 3.3605
H -2.8728 2.7295 -2.3359
H 2.5237 -2.6774 4.5042
H 0.7853 -2.2447 2.8019
H -0.2686 1.3612 0.2150
H -3.6159 3.1431 -0.7692
C -0.1278 -1.1258 0.4162
H -0.3484 1.5209 -2.8508
H 1.7636 2.6762 -2.5393
C 3.4680 -0.9509 1.2374
C -2.2303 1.3392 -0.7486
C -3.2310 2.3350 -1.3855
C -4.1364 1.0773 -1.6149
C 1.2183 2.2815 -1.6943
C -0.7691 -0.5401 -0.8242
C 4.4564 -1.1785 2.1670
C 0.0545 1.6493 -1.8505
C -2.8121 0.2712 -1.6403
H -4.7704 1.0537 -2.4972
H -2.6938 -1.2418 -0.0864
C -2.2407 -1.0009 -1.0474
O -0.7575 -1.5822 1.3499
H -4.7270 0.8637 -0.7247
C 1.8065 -1.9515 2.6297
H -0.1665 -0.8288 -1.6880
H -2.2784 -1.8828 -1.6849

Frequencies (harmonic, cm-1): 10, 26, 33, 60, 80, 107, 136, 169, 202, 221, 229, 281, 290, 305, 328, 370, 398, 422, 456, 466, 513, 541, 566, 585, 600, 607, 635, 715, 731, 743, 755, 766, 799, 828, 833, 853, 875, 878, 898, 926, 939, 952, 957, 959, 986, 998, 1014, 1022, 1052, 1064, 1066, 1090, 1113, 1122, 1144, 1172, 1175, 1182, 1205, 1212, 1214, 1226, 1247, 1259, 1264, 1276, 1284, 1289, 1314, 1316, 1324, 1343, 1348, 1385, 1409, 1415, 1469, 1489, 1490, 1506, 1509, 1518, 1572, 1644, 1669, 1686, 1757, 2999, 3018, 3049, 3058, 3066, 3068, 3069, 3122, 3130, 3135, 3141, 3144, 3194, 3208, 3220, 3235, 3255, 3608
Zero-point energy: 8.406 eV
Entropy at 298.15 K (vibrations below 60 cm^-1 counted as 60): 547.4 J/(mol K)
Rotational constants (GHz): 0.846, 0.196, 0.170